## Enthalpies of isomers of C10H15N3O (calculated, gas phase, 298.15 K, machine-learned potential, ±0.2 kcal/mol)

isomer: ΔH relative to the lowest isomer listed (kcal/mol)
- CC(C)c1ccc(/C=N/O)c(CN)n1: 0.0
- CC(C)c1ccc(/C=N\O)c(CN)n1: 1.9